## Electron affinities of radicals (computed, gas phase, 298.15 K, machine-learned potential, ±2 kJ/mol)

radical: anion, electron affinity (kJ/mol)
COC[C](O)C(C)=O: COC[C-](O)C(C)=O, 154
O=C(O)[CH]C1=CCC1: O=C(O)[CH-]C1=CCC1, 174
[CH2]C(=O)C=CCCC: [CH2-]C(=O)C=CCCC, 187
[CH2]C(=O)NCN(C)C(=O)CC(F)(F)F: [CH2-]C(=O)NCN(C)C(=O)CC(F)(F)F, 206
COC1CN(C[O])CCO1: COC1CN(C[O-])CCO1, 220
O=C([CH]CO)Nc1cccc(Cl)c1: O=C([CH-]CO)Nc1cccc(Cl)c1, 224
[CH2]C(=O)C(O)COC: [CH2-]C(=O)C(O)COC, 227
N#Cc1cccc(C=C[CH]C=O)c1: N#Cc1cccc(C=C[CH-]C=O)c1, 242
COCC([O])C(C)=O: COCC([O-])C(C)=O, 244
CC(=O)NCN(C)C(=O)[CH]C(F)(F)F: CC(=O)NCN(C)C(=O)[CH-]C(F)(F)F, 276
[C]#Cc1ccc(Cc2ccccc2)s1: [C-]#Cc1ccc(Cc2ccccc2)s1, 297
O=C(CCO)[N]c1cccc(Cl)c1: O=C(CCO)[N-]c1cccc(Cl)c1, 315
OCCOC1=NC=N[N]1: OCCOc1ncn[n-]1, 325
CC(=O)[N]CN(C)C(=O)CC(F)(F)F: CC(=O)[N-]CN(C)C(=O)CC(F)(F)F, 333
[O]C(=O)CC1=CCC1: O=C([O-])CC1=CCC1, 337